Computed effects of one substituent (gas phase, 298.15 K, from a machine-learned potential, ±0.6 kcal/mol):

Bond dissociation enthalpy

substituent      molecule                                  product                                           bond dissociation enthalpy (kcal/mol)
dimethylamino    CN(C)CC(=O)c1cccc([N+](=O)[O-])c1         CN(C)CC(=O)c1cc[c]c([N+](=O)[O-])c1 + [H]         115.5
methoxy          COCC(=O)c1cccc([N+](=O)[O-])c1            COCC(=O)c1cc[c]c([N+](=O)[O-])c1 + [H]            115.6
acetyl           CC(=O)CC(=O)c1cccc([N+](=O)[O-])c1        CC(=O)CC(=O)c1cc[c]c([N+](=O)[O-])c1 + [H]        115.7
tert-butyl       CC(C)(C)CC(=O)c1cccc([N+](=O)[O-])c1      CC(C)(C)CC(=O)c1cc[c]c([N+](=O)[O-])c1 + [H]      115.7
vinyl            C=CCC(=O)c1cccc([N+](=O)[O-])c1           C=CCC(=O)c1cc[c]c([N+](=O)[O-])c1 + [H]           115.7
aminomethyl      NCCC(=O)c1cccc([N+](=O)[O-])c1            NCCC(=O)c1cc[c]c([N+](=O)[O-])c1 + [H]            115.7
methyl           CCC(=O)c1cccc([N+](=O)[O-])c1             CCC(=O)c1cc[c]c([N+](=O)[O-])c1 + [H]             115.7
ethynyl          C#CCC(=O)c1cccc([N+](=O)[O-])c1           C#CCC(=O)c1cc[c]c([N+](=O)[O-])c1 + [H]           115.7
H                CC(=O)c1cccc([N+](=O)[O-])c1              CC(=O)c1cc[c]c([N+](=O)[O-])c1 + [H]              115.8
amino            NCC(=O)c1cccc([N+](=O)[O-])c1             NCC(=O)c1cc[c]c([N+](=O)[O-])c1 + [H]             115.8
formyl           O=CCC(=O)c1cccc([N+](=O)[O-])c1           O=CCC(=O)c1cc[c]c([N+](=O)[O-])c1 + [H]           115.8
hydroxymethyl    O=C(CCO)c1cccc([N+](=O)[O-])c1            O=C(CCO)c1cc[c]c([N+](=O)[O-])c1 + [H]            115.8
chloro           O=C(CCl)c1cccc([N+](=O)[O-])c1            O=C(CCl)c1cc[c]c([N+](=O)[O-])c1 + [H]            115.8
acetamido        CC(=O)NCC(=O)c1cccc([N+](=O)[O-])c1       CC(=O)NCC(=O)c1cc[c]c([N+](=O)[O-])c1 + [H]       115.8
methoxycarbonyl  COC(=O)CC(=O)c1cccc([N+](=O)[O-])c1       COC(=O)CC(=O)c1cc[c]c([N+](=O)[O-])c1 + [H]       115.8
acetoxy          CC(=O)OCC(=O)c1cccc([N+](=O)[O-])c1       CC(=O)OCC(=O)c1cc[c]c([N+](=O)[O-])c1 + [H]       115.8
bromo            O=C(CBr)c1cccc([N+](=O)[O-])c1            O=C(CBr)c1cc[c]c([N+](=O)[O-])c1 + [H]            115.8
hydroxy          O=C(CO)c1cccc([N+](=O)[O-])c1             O=C(CO)c1cc[c]c([N+](=O)[O-])c1 + [H]             115.9
cyano            N#CCC(=O)c1cccc([N+](=O)[O-])c1           N#CCC(=O)c1cc[c]c([N+](=O)[O-])c1 + [H]           116.0
nitro            O=C(C[N+](=O)[O-])c1cccc([N+](=O)[O-])c1  O=C(C[N+](=O)[O-])c1cc[c]c([N+](=O)[O-])c1 + [H]  116.0

substituent      molecule                     product                               bond dissociation enthalpy (kcal/mol)
dimethylamino    C#CCOc1cccc(N(C)C)c1         C#C[CH2] + CN(C)c1cccc([O])c1         51.7
methylthio       C#CCOc1cccc(SC)c1            C#C[CH2] + CSc1cccc([O])c1            51.8
methyl           C#CCOc1cccc(C)c1             C#C[CH2] + Cc1cccc([O])c1             51.9
isopropyl        C#CCOc1cccc(C(C)C)c1         C#C[CH2] + CC(C)c1cccc([O])c1         52.3
H                C#CCOc1ccccc1                C#C[CH2] + [O]c1ccccc1                52.4
cyclopropyl      C#CCOc1cccc(C2CC2)c1         C#C[CH2] + [O]c1cccc(C2CC2)c1         52.4
hydroxymethyl    C#CCOc1cccc(CO)c1            C#C[CH2] + [O]c1cccc(CO)c1            52.6
mercapto         C#CCOc1cccc(S)c1             C#C[CH2] + [O]c1cccc(S)c1             52.7
acetamido        C#CCOc1cccc(NC(C)=O)c1       C#C[CH2] + CC(=O)Nc1cccc([O])c1       52.9
acetoxy          C#CCOc1cccc(OC(C)=O)c1       C#C[CH2] + CC(=O)Oc1cccc([O])c1       53.0
phenyl           C#CCOc1cccc(-c2ccccc2)c1     C#C[CH2] + [O]c1cccc(-c2ccccc2)c1     53.0
fluoro           C#CCOc1cccc(F)c1             C#C[CH2] + [O]c1cccc(F)c1             53.3
carbamoyl        C#CCOc1cccc(C(N)=O)c1        C#C[CH2] + NC(=O)c1cccc([O])c1        53.5
ethynyl          C#CCOc1cccc(C#C)c1           C#C[CH2] + C#Cc1cccc([O])c1           53.5
chloro           C#CCOc1cccc(Cl)c1            C#C[CH2] + [O]c1cccc(Cl)c1            53.5
methoxycarbonyl  C#CCOc1cccc(C(=O)OC)c1       C#C[CH2] + COC(=O)c1cccc([O])c1       53.8
formyl           C#CCOc1cccc(C=O)c1           C#C[CH2] + [O]c1cccc(C=O)c1           54.3
trifluoromethyl  C#CCOc1cccc(C(F)(F)F)c1      C#C[CH2] + [O]c1cccc(C(F)(F)F)c1      54.4
cyano            C#CCOc1cccc(C#N)c1           C#C[CH2] + N#Cc1cccc([O])c1           55.3
nitro            C#CCOc1cccc([N+](=O)[O-])c1  C#C[CH2] + [O]c1cccc([N+](=O)[O-])c1  55.7

Deprotonation enthalpy

substituent      molecule                   product                        deprotonation enthalpy (kcal/mol)
nitro            CC(=O)NCC(O)C[N+](=O)[O-]  CC(=O)NCC(O)[CH-][N+](=O)[O-]  337.5
formyl           CC(=O)NCC(O)CC=O           CC(=O)NCC(O)[CH-]C=O           341.9
acetyl           CC(=O)CC(O)CNC(C)=O        CC(=O)[CH-]C(O)CNC(C)=O        349.2
carboxy          CC(=O)NCC(O)CC(=O)O        CC(=O)NCC(O)[CH-]C(=O)O        350.3
methylsulfonyl   CC(=O)NCC(O)CS(C)(=O)=O    CC(=O)NCC(O)[CH-]S(C)(=O)=O    355.9
methoxycarbonyl  COC(=O)CC(O)CNC(C)=O       COC(=O)[CH-]C(O)CNC(C)=O       357.2
cyano            CC(=O)NCC(O)CC#N           CC(=O)NCC(O)[CH-]C#N           358.9
carbamoyl        CC(=O)NCC(O)CC(N)=O        CC(=O)NCC(O)[CH-]C(N)=O        361.0